## Electron affinities of radicals, computed (gas phase, 298.15 K, machine-learned potential, ±0.02 eV)

radical                      anion                         electron affinity (eV)
CC(C)c1cc(C[O])cc(Cl)n1      CC(C)c1cc(C[O-])cc(Cl)n1      2.599
CC(C)c1cc(Cl)cc(C([O])=O)n1  CC(C)c1cc(Cl)cc(C(=O)[O-])n1  3.757
CC(C)c1cc([NH])cc(F)n1       CC(C)c1cc([NH-])cc(F)n1       2.548
CC(C)c1cc([NH])nc(Cl)c1      CC(C)c1cc([NH-])nc(Cl)c1      2.375
CC(C)c1cc([O])nc(CO)c1       CC(C)c1cc([O-])nc(CO)c1       2.942
CC(C)c1cc(O)nc(C[O])c1       CC(C)c1cc(O)nc(C[O-])c1       2.232